**Electron affinities of radicals, computed (isolated molecules, 298.15 K, ±2 kJ/mol)**

radical: anion; electron affinity (kJ/mol)
COC(C)C[CH]C(N)=O: COC(C)C[CH-]C(N)=O; 155.1
COc1c(O)n[nH]c1[N]P(C)C: COc1c(O)n[nH]c1[N-]P(C)C; 192.1
COc1c([O])n[nH]c1NP(C)C: COc1c([O-])n[nH]c1NP(C)C; 207.0
COC1=C(NP(C)C)[N]N=C1O: COc1c(O)n[n-]c1NP(C)C; 227.0
[CH2]C(=O)Oc1cc(C(=O)OC)ccn1: [CH2-]C(=O)Oc1cc(C(=O)OC)ccn1; 235.0
[CH2]C(=O)CC(=N)Oc1ccccc1: [CH2-]C(=O)CC(=N)Oc1ccccc1; 236.1
CC(CO)CC[S]: CC(CO)CC[S-]; 239.0
[O]C(CF)CCc1ccccc1: [O-]C(CF)CCc1ccccc1; 239.2
[O]N=CC(=O)O: O=C(O)C=N[O-]; 260.7
CC(=O)[CH]C(=N)Oc1ccccc1: CC(=O)[CH-]C(=N)Oc1ccccc1; 267.9
COC(C)CCC([NH])=O: COC(C)CCC([NH-])=O; 285.4
[O]C(=O)C=NO: O=C([O-])C=NO; 421.9